**Computed dissociation curves of O[C@@H](Cl)Br and chlorobenzene, Clc1ccccc1, Cl···Cl (gas phase, molecules kept rigid in the shapes that they have in contact, zero with the same shapes far apart, ±0.4 kJ/mol)**

distance (Å)	interaction energy (kJ/mol)
3.31	-13
3.51	-23
3.71	-25
3.91	-24
4.11	-21
4.41	-16
4.71	-12
5.21	-7
5.71	-4
6.71	-2
7.71	-1
9.71	0